Conformers of C1C[C@@H]2CCSCS[C@H]2C1 (computed, isolated molecules, atoms numbered as in the SMILES, hydrogens last, machine-learned potential, ±0.004 eV)

conformer: shape | energy above the lowest (eV)
- 1: differs in other angles | 0.000
- 2: differs in other angles | 0.049
- 3: differs in other angles | 0.068
- 4: differs in other angles | 0.118